## Bonds broken and formed (calculated, gas phase, 298.15 K, bond dissociation enthalpies in kcal/mol, from a machine-learned potential, ±0.5 kcal/mol)

C=C(C)c1ccnc(C=O)n1 + O → O=CO + C=C(C)c1ccncn1: ΔH -7.9 kcal/mol
  broken: C-C in C=C(C)c1ccnc(C=O)n1 91.1, O-H in O 118.6
  formed: C-O in O=CO 109.2, C-H in C=C(C)c1ccncn1 108.4